**Electron affinities of radicals (computed, isolated molecules, 298.15 K, ±0.018 eV)**

radical: anion | electron affinity (eV)
CSCC([NH])=N: CSCC(=N)[NH-] | 2.262